Conformers of Clc1cccc(CN[C@@H]2CC[C@@H]3CCNC[C@H]32)c1, calculated (isolated molecules, atoms numbered as in the SMILES, hydrogens last, ±0.004 eV)

conformer: shape, ΔE (eV)
1: C5-C6-C7-N8 -55°; C6-C7-N8-C9 -68°; C7-N8-C9-C10 -62°; C11 on C12 equatorial; C9 on C17 equatorial, 0.000
2: C5-C6-C7-N8 48°; C6-C7-N8-C9 179°; C7-N8-C9-C10 -64°; C11 on C12 equatorial; C9 on C17 equatorial, 0.019
3: C5-C6-C7-N8 158°; C6-C7-N8-C9 -94°; C7-N8-C9-C10 -169°; C11 on C12 equatorial; C9 on C17 equatorial, 0.046
4: C5-C6-C7-N8 158°; C6-C7-N8-C9 -96°; C7-N8-C9-C10 -166°; C11 on C12 equatorial; C9 on C17 equatorial, 0.058
5: C5-C6-C7-N8 73°; C6-C7-N8-C9 61°; C7-N8-C9-C10 -156°; C11 on C12 equatorial; C9 on C17 equatorial, 0.064